Computed electron affinities of radicals (gas phase, 298.15 K, from a machine-learned potential, ±0.017 eV)

radical,anion,electron affinity (eV)
FC=C=C[S],FC=C=C[S-],2.696